**Computed conformers (isolated molecules, atoms numbered as in the SMILES, hydrogens last, ±0.1 kcal/mol)**

c1ccc(CS[C@H]2C[C@H]3OC[C@H]32)nc1:

conformer: shape, energy above the lowest (kcal/mol)
- 1: C3-C4-C5-S6 65°; C4-C5-S6-C7 59°; C5-S6-C7-C8 175°, 0.00
- 2: C3-C4-C5-S6 -75°; C4-C5-S6-C7 -60°; C5-S6-C7-C8 -169°, 0.72
- 3: C3-C4-C5-S6 -72°; C4-C5-S6-C7 -59°; C5-S6-C7-C8 86°, 1.26
- 4: C3-C4-C5-S6 -113°; C4-C5-S6-C7 53°; C5-S6-C7-C8 175°, 1.50
- 5: C3-C4-C5-S6 77°; C4-C5-S6-C7 63°; C5-S6-C7-C8 68°, 1.51

c1ccc(CS[C@H]2CC[C@H]3NCC[C@H]3C2)cc1:

- 1: C3-C4-C5-S6 -66°; C4-C5-S6-C7 -55°; C5-S6-C7-C8 170°; S6 on C7 equatorial; N11 on C10 axial; C13 on C14 equatorial, 0.00
- 2: C3-C4-C5-S6 -58°; C4-C5-S6-C7 -66°; C5-S6-C7-C8 -50°; S6 on C7 equatorial; N11 on C10 axial; C13 on C14 equatorial, 0.24
- 3: C3-C4-C5-S6 -112°; C4-C5-S6-C7 56°; C5-S6-C7-C8 68°; S6 on C7 equatorial; N11 on C10 axial; C13 on C14 equatorial, 0.24
- 4: C3-C4-C5-S6 58°; C4-C5-S6-C7 61°; C5-S6-C7-C8 -82°; S6 on C7 equatorial; N11 on C10 axial; C13 on C14 equatorial, 0.53
- 5: C3-C4-C5-S6 -71°; C4-C5-S6-C7 -58°; C5-S6-C7-C8 94°; S6 on C7 equatorial; N11 on C10 axial; C13 on C14 equatorial, 0.94

c1ccc(CS[C@H]2CC[C@H]3NCC[C@@H]3C2)cc1:

- 1: C3-C4-C5-S6 -114°; C4-C5-S6-C7 58°; C5-S6-C7-C8 70°; S6 on C7 axial; N11 on C10 equatorial; C13 on C14 equatorial, 0.00
- 2: C3-C4-C5-S6 -67°; C4-C5-S6-C7 -58°; C5-S6-C7-C8 168°; S6 on C7 axial; N11 on C10 equatorial; C13 on C14 equatorial, 0.08
- 3: C3-C4-C5-S6 111°; C4-C5-S6-C7 -62°; C5-S6-C7-C8 93°; S6 on C7 axial; N11 on C10 equatorial; C13 on C14 equatorial, 0.48
- 4: C3-C4-C5-S6 -110°; C4-C5-S6-C7 61°; C5-S6-C7-C8 143°; S6 on C7 axial; N11 on C10 equatorial; C13 on C14 equatorial, 0.66